Calculated forces (±0.009 eV/Å), one bond to hydrogen stretched or pressed. Atoms in the order of the SMILES, hydrogens last

| molecule | bond | relaxed length (Å) | length (Å) | force on H, away from its neighbour (eV/Å) | energy above the relaxed shape (eV) |
| --- | --- | --- | --- | --- | --- |
| O=C[C@@H](/C=C\[C@@H]1CO1)C(F)(F)F | C4–H15 | 1.082 | 0.953 | 6.632 | 0.379 |